# Calculated isomers (gas phase, 298.15 K, ±0.2 kcal/mol)

## C10H13N7OS

| isomer | enthalpy above the lowest of these (kcal/mol) |
| --- | --- |
| CN(C)[C@@]1(/N=C\c2nnno2)CNc2ncsc2C1 | 3.1 |
| CN(C)[C@@]1(/N=C/c2nnno2)CNc2ncsc2C1 | 0.0 |

## C8H11NO

| isomer | enthalpy above the lowest of these (kcal/mol) |
| --- | --- |
| C=CC[C@@H]1C(=O)N[C@@H]1C=C | 1.4 |
| C=CC[C@@H]1C(=O)N[C@H]1C=C | 0.0 |

## C7H4F3NO3

| isomer | enthalpy above the lowest of these (kcal/mol) |
| --- | --- |
| C#C[C@@H]1C(=O)NC(=O)[C@H]1OC(F)(F)F | 0.0 |
| C#C[C@@H]1C(=O)NC(=O)[C@@H]1OC(F)(F)F | 1.2 |